Distorted molecules: computed positions (Å) and forces (eV/Å, ±0.009); atoms in the order of the SMILES, hydrogens last

## NC/C=C(/O)CCl

Energy above the relaxed shape: 1.92 eV

15
positions, forces
N -1.83 -0.33 -0.73 -0.48 -2.58 0.15
C -0.66 0.02 -1.42 -0.92 8.69 2.16
C 0.61 -0.28 -0.87 1.63 -2.27 -0.25
C 1.02 -0.26 0.40 -0.24 0.00 0.27
O 2.16 -0.91 0.76 0.06 0.17 -0.12
C 0.25 0.37 1.51 -0.05 -0.11 0.01
Cl 1.33 1.41 2.51 0.01 -0.02 -0.02
H -1.78 -1.33 -0.92 -1.18 -0.71 0.68
H -2.69 0.00 -1.15 0.27 0.15 -0.20
H -0.72 1.39 -1.05 0.37 -2.51 -1.09
H -0.69 0.31 -2.43 -0.06 -0.88 -1.74
H 1.23 -0.81 -1.58 0.60 -0.04 0.23
H 2.49 -0.52 1.58 0.02 0.04 -0.02
H -0.15 -0.38 2.18 -0.02 0.02 0.01
H -0.55 0.99 1.14 -0.02 0.05 -0.09

## C/C(=C/c1ccc(C(F)(F)F)cc1)CCl

Energy above the relaxed shape: 4.73 eV

25
positions, forces
C 1.32 3.56 1.42 4.98 -3.58 -6.98
C 0.65 2.22 0.87 -2.57 5.63 0.45
C 1.25 1.13 0.54 3.26 -1.76 1.56
C 0.54 -0.06 0.11 1.79 0.31 -1.76
C -0.70 -0.47 0.45 -0.77 -5.65 -0.10
C -1.15 -1.92 0.06 -2.24 7.47 4.56
C -0.53 -2.52 -0.93 0.30 0.11 -0.52
C -1.22 -3.64 -1.41 0.33 -4.57 -4.60
F -1.70 -4.39 -0.47 -1.24 -0.44 0.84
F -0.33 -4.49 -2.10 -0.21 0.60 0.59
F -2.17 -3.47 -2.41 0.56 0.64 1.86
C 0.67 -2.10 -1.43 0.77 5.90 3.22
C 1.22 -0.77 -0.83 0.80 -6.00 -4.61
C -0.84 2.46 0.56 1.05 6.40 2.77
Cl -1.89 2.54 2.15 0.86 -0.41 -0.97
H 2.51 3.21 1.39 -2.89 1.31 0.96
H 0.91 3.79 2.28 -1.47 1.45 4.09
H 1.34 4.39 0.60 -0.61 -1.34 1.62
H 2.41 1.00 0.81 -2.64 0.34 -0.93
H -1.04 -0.04 1.33 -1.60 0.74 1.39
H -2.14 -2.14 0.63 1.86 -0.32 -1.57
H 1.16 -2.57 -2.20 1.16 -1.06 -1.64
H 2.20 -0.61 -1.36 -0.99 0.69 1.29
H -1.13 3.68 0.17 1.34 -3.83 0.84
H -1.29 1.80 -0.04 -1.83 -2.66 -2.36

## CN(C)COC(=S)CCCO

Energy above the relaxed shape: 7.13 eV

26
positions, forces
C -0.51 1.38 2.30 3.16 -1.52 -4.12
N -0.21 2.28 1.11 4.89 -4.50 1.59
C -1.28 2.78 0.55 -6.72 3.80 -5.27
C 0.65 1.68 0.17 -1.06 2.84 -3.11
O 0.04 0.38 -0.49 -8.11 9.65 13.48
C 0.61 -0.06 -1.33 10.07 -9.68 -13.19
S 2.29 0.15 -1.86 -2.01 0.34 0.50
C -0.14 -1.28 -1.86 -3.22 0.91 1.56
C -0.56 -2.48 -0.59 -3.02 6.52 -4.89
C 0.66 -2.95 -0.12 4.83 -6.65 0.09
O 1.58 -2.07 0.43 -13.25 -8.88 12.92
H 0.54 1.02 2.56 -1.65 -0.04 0.23
H -0.99 1.85 3.03 -1.34 2.56 3.05
H -1.23 0.60 2.01 0.66 -0.37 -0.25
H -1.14 3.56 -0.35 0.39 -1.66 2.03
H -1.77 3.35 1.29 -1.07 0.85 0.75
H -2.16 2.13 0.06 1.83 0.27 1.09
H 1.60 1.39 0.45 1.67 -0.94 1.26
H 0.87 2.40 -0.81 -0.96 -1.88 2.60
H 0.38 -1.84 -2.55 1.34 -1.02 -1.70
H -1.12 -0.85 -2.36 1.72 -1.09 1.11
H -1.32 -2.89 -1.26 0.73 -1.44 0.88
H -1.07 -1.85 0.12 -0.19 -0.03 0.51
H 1.32 -3.63 -0.90 -2.01 1.58 1.29
H 0.34 -3.78 0.64 1.23 1.43 -0.50
H 2.08 -1.69 -0.01 12.06 8.96 -11.91

## CC#C/C=C\[C@H](C=O)OC

Energy above the relaxed shape: 0.34 eV

20
positions, forces
C 0.91 -3.46 0.31 -0.04 -0.05 -0.03
C 0.08 -2.35 -0.14 -0.02 -0.02 -0.01
C -0.62 -1.43 -0.49 1.30 -0.89 0.91
C -1.39 -0.34 -0.87 -3.75 -2.33 -4.08
C -1.39 0.90 -0.50 0.74 2.54 1.44
C -0.40 1.37 0.51 -0.03 0.35 0.14
C -1.06 2.15 1.64 0.11 0.01 -0.01
O -2.18 1.95 2.01 -0.06 -0.01 0.01
O 0.57 2.24 -0.03 0.05 0.03 0.02
C 1.50 1.58 -0.86 0.01 0.03 -0.03
H 1.88 -3.10 0.64 0.00 0.01 0.00
H 0.44 -3.98 1.14 0.01 0.01 -0.01
H 1.07 -4.17 -0.50 0.01 -0.01 0.00
H -2.20 -0.62 -1.69 1.70 0.54 1.68
H -2.07 1.64 -0.90 0.00 -0.20 -0.06
H 0.10 0.50 0.97 0.00 0.01 0.00
H -0.41 2.91 2.09 -0.01 0.01 0.01
H 2.21 2.32 -1.20 -0.02 -0.02 0.01
H 2.03 0.79 -0.31 0.01 0.00 0.01
H 1.01 1.12 -1.73 0.01 0.00 0.01